Calculated electron affinities of radicals (gas phase, 298.15 K, ±0.017 eV)

radical: anion, electron affinity (eV)
OCNC[S]: OCNC[S-], 2.583